## Reaction enthalpies from bond strengths (computed, gas phase, 298.15 K, bond dissociation enthalpies in kJ/mol, machine-learned potential, ±2 kJ/mol)

O=CCC(O)O + CCl (chloromethane) → CC=O (acetaldehyde) + OC(O)CCl: ΔH -3 kJ/mol
  broken: C-C in O=CCC(O)O 357, C-Cl in CCl (chloromethane) 350
  formed: C-C in CC=O (acetaldehyde) 353, C-Cl in OC(O)CCl 357

CC(=O)NC=CCC#N + [H][H] (hydrogen) → N#CCC=CN + CC=O (acetaldehyde): ΔH 36 kJ/mol
  broken: N-C in CC(=O)NC=CCC#N 343, H-H in [H][H] (hydrogen) 435
  formed: N-H in N#CCC=CN 369, C-H in CC=O (acetaldehyde) 373